# Reaction energies (calculated, isolated molecules, 298.15 K, ±0.9 kcal/mol)

reaction: reaction enthalpy (kcal/mol)
CS(=O)(=O)c1ccc(-c2ccccc2)s1 + chlorine (ClCl) → CS(=O)(=O)c1cc(Cl)c(-c2ccccc2)s1 + hydrogen chloride (Cl): -26.4
CS(=O)(=O)c1ccc(-c2ccccc2)s1 + nitric acid (O[N+](=O)[O-]) → CS(=O)(=O)c1ccc(-c2ccccc2[N+](=O)[O-])s1 + water (O): -24.8
CS(=O)(=O)c1ccc(-c2ccccc2)s1 + chlorine (ClCl) → CS(=O)(=O)c1ccc(-c2cccc(Cl)c2)s1 + hydrogen chloride (Cl): -29.0
CS(=O)(=O)c1ccc(-c2ccccc2)s1 + nitric acid (O[N+](=O)[O-]) → CS(=O)(=O)c1ccc(-c2cccc([N+](=O)[O-])c2)s1 + water (O): -29.5
CS(=O)(=O)c1ccc(-c2ccccc2)s1 + chlorine (ClCl) → O=S(=O)(CCl)c1ccc(-c2ccccc2)s1 + hydrogen chloride (Cl): -23.2